Reaction enthalpies from bond strengths, computed (isolated molecules, 298.15 K, bond dissociation enthalpies in kJ/mol, machine-learned potential, ±2 kJ/mol)

COC1NC(=O)NC1=O + F → O=C1NC(=O)C(F)N1 + CO; broken C-O in COC1NC(=O)NC1=O 304.0, F-H in F 570.3; formed C-F in O=C1NC(=O)C(F)N1 407.9, O-H in CO 438.1; ΔH 874.3 - 846.0 = 28.3 kJ/mol

O=C1NC(=O)C(Cl)N1 + O → O=C1NC(=O)C(O)(Cl)N1 + [H][H]; broken C-H in O=C1NC(=O)C(Cl)N1 359.6, O-H in O 496.4; formed C-O in O=C1NC(=O)C(O)(Cl)N1 363.9, H-H in [H][H] 435.4; ΔH 856.0 - 799.3 = 56.7 kJ/mol

C=C(C)C1NC(=O)C1N + OO → NC1C(=O)NC1O + C=C(C)O; broken C-C in C=C(C)C1NC(=O)C1N 415.3, O-O in OO 209.5; formed C-O in NC1C(=O)NC1O 427.1, C-O in C=C(C)O 458.8; ΔH 624.8 - 885.9 = -261.1 kJ/mol

C=CC1C(=O)NC1C#N + CCl → C=CC + N#CC1NC(=O)C1Cl; broken C-C in C=CC1C(=O)NC1C#N 430.0, C-Cl in CCl 349.7; formed C-C in C=CC 423.0, C-Cl in N#CC1NC(=O)C1Cl 343.0; ΔH 779.7 - 766.0 = 13.7 kJ/mol